Computed geometry (gas phase, Å, at the energy minimum)

23
C9H13N
H -1.6113 2.3064 1.8223
H 0.9878 1.2615 2.5865
C -1.1684 0.2742 1.3793
C 0.0825 1.5799 -0.7757
C 0.4855 -2.0782 -1.8417
H 1.5868 -0.7437 -0.5935
H -0.1649 -2.1509 -2.7081
H 1.3585 -0.1835 -2.2472
C 0.8744 -3.1951 -1.2289
H -1.3019 -1.4480 0.1976
H -0.2613 1.5775 3.5765
C 0.8694 -0.6972 -1.4150
H 0.2696 3.2818 0.4379
C -0.9860 -0.4134 0.2509
C -0.0864 2.2626 0.3564
H 0.5645 -4.1687 -1.5797
C -0.3395 0.1563 -0.9742
H -1.6382 -0.2093 2.2291
C -0.7331 1.6972 1.5835
H 1.5183 -3.1596 -0.3597
N 0.1882 1.8703 2.7177
H 0.5708 2.0593 -1.6169
H -1.0654 0.1207 -1.7971
SMILES: C=CC[C@@H]1C=C[C@H](N)C=C1

23
C9H13N
H -1.1038 -2.1081 -1.1120
H -1.2647 -2.7886 1.1954
H 1.1687 0.6371 2.3696
H 1.1461 -1.6711 3.6421
C -0.7153 -1.8943 0.9308
N 0.7744 -2.1154 2.8114
H 0.9123 -0.6324 -1.5079
C -0.8033 0.6289 -1.6087
C -0.0613 1.7247 -2.3055
H -0.9389 3.3721 -1.3309
H -1.5515 1.0485 -0.9336
H 1.5697 -2.3677 2.2364
C 0.7848 0.4218 0.3233
C 0.6752 0.0527 1.6004
C 0.1299 -0.3057 -0.8100
C -0.6141 -1.5191 -0.3443
C -0.2252 3.0249 -2.0665
H -1.3331 0.0228 -2.3490
C -0.0684 -1.1653 2.0683
H 0.3440 3.7721 -2.6001
H -0.8504 -0.8557 2.7695
H 1.3572 1.3054 0.0686
H 0.6677 1.4125 -3.0474
SMILES: C=CC[C@@H]1C=C[C@@H](N)C=C1

25
C12H12O
H -1.3848 2.0798 -1.8879
C 1.7888 -1.1641 -0.2652
C 0.4556 -0.7903 -0.2725
H -2.6255 3.0946 -2.6695
C -1.5513 0.1434 0.9110
C -2.3811 0.0709 -0.1013
H -1.9265 0.5418 1.8479
C -0.1416 -0.2701 0.8806
C 1.9733 -0.5178 2.0309
H 2.2335 -1.5680 -1.1657
C -3.1888 0.0372 -1.1349
H 0.1873 0.2583 2.9322
C 0.6344 -0.1395 2.0304
C 2.5722 -1.0340 0.8863
H -0.1335 -0.9038 -1.1735
O -4.0841 1.0818 -3.0286
H 4.4280 -1.4579 1.8823
H 2.5569 -0.4108 2.9360
H 4.6130 -0.7279 0.2895
C -3.3072 1.1642 -2.0998
C -2.4350 2.3719 -1.8832
H -2.6404 2.8147 -0.9091
H -3.8137 -0.8240 -1.3384
C 4.0204 -1.4325 0.8739
H 4.1502 -2.4180 0.4284
SMILES: CC(=O)C=C=Cc1ccc(C)cc1